# Conformers, calculated (gas phase, atoms numbered as in the SMILES, hydrogens last, ±0.4 kJ/mol)

## CP(C)C[C@](C)(C/C=N\c1cn[nH]n1)[C@H]1CCCCCN1CO

conformer	shape	relative energy (kJ/mol)
1	C1-P2-C4-C5 143°; P2-C4-C5-C6 45°; C4-C5-C7-C8 49°; C5-C7-C8-N9 -120°; C8-N9-C10-C11 -141°; hydrogen bond O23-H···N14 1.96 Å	0.00
2	C1-P2-C4-C5 163°; P2-C4-C5-C6 52°; C4-C5-C7-C8 -174°; C5-C7-C8-N9 -97°; C8-N9-C10-C11 135°	19.59
3	C1-P2-C4-C5 128°; P2-C4-C5-C6 -165°; C4-C5-C7-C8 -58°; C5-C7-C8-N9 128°; C8-N9-C10-C11 -142°	20.64
4	C1-P2-C4-C5 99°; P2-C4-C5-C6 -45°; C4-C5-C7-C8 176°; C5-C7-C8-N9 123°; C8-N9-C10-C11 -129°	21.62
5	C1-P2-C4-C5 159°; P2-C4-C5-C6 43°; C4-C5-C7-C8 59°; C5-C7-C8-N9 -126°; C8-N9-C10-C11 -127°	26.36

## CP(C)/C=C/C=C/C=C\C(=O)O

conformer	shape	relative energy (kJ/mol)
1	C1-P2-C4-C5 175°; C4-C5-C6-C7 178°; C6-C7-C8-C9 180°; C8-C9-C10-O11 -1°; C9-C10-O12-H25 -180°	0.00
2	C1-P2-C4-C5 -130°; C4-C5-C6-C7 180°; C6-C7-C8-C9 180°; C8-C9-C10-O11 180°; C9-C10-O12-H25 -180°	0.71
3	C1-P2-C4-C5 -126°; C4-C5-C6-C7 -18°; C6-C7-C8-C9 -179°; C8-C9-C10-O11 1°; C9-C10-O12-H25 180°	6.30
4	C1-P2-C4-C5 -129°; C4-C5-C6-C7 4°; C6-C7-C8-C9 179°; C8-C9-C10-O11 0°; C9-C10-O12-H25 180°	6.54
5	C1-P2-C4-C5 -132°; C4-C5-C6-C7 -1°; C6-C7-C8-C9 -180°; C8-C9-C10-O11 180°; C9-C10-O12-H25 -180°	13.43

## CSCNC(=O)NCS(C)(=O)=O

conformer	shape	relative energy (kJ/mol)
1	C1-S2-C3-N4 -67°; S2-C3-N4-C5 99°; C3-N4-C5-O6 13°; N4-C5-N7-C8 -168°; C5-N7-C8-S9 93°	0.00
2	C1-S2-C3-N4 -64°; S2-C3-N4-C5 101°; C3-N4-C5-O6 17°; N4-C5-N7-C8 169°; C5-N7-C8-S9 -78°	0.09
3	C1-S2-C3-N4 65°; S2-C3-N4-C5 -99°; C3-N4-C5-O6 -5°; N4-C5-N7-C8 31°; C5-N7-C8-S9 -97°; hydrogen bond N4-H···O12 1.98 Å	8.26
4	C1-S2-C3-N4 64°; S2-C3-N4-C5 -104°; C3-N4-C5-O6 177°; N4-C5-N7-C8 174°; C5-N7-C8-S9 -91°	9.35
5	C1-S2-C3-N4 70°; S2-C3-N4-C5 -179°; C3-N4-C5-O6 -165°; N4-C5-N7-C8 168°; C5-N7-C8-S9 -91°	13.10

## O=C(/C=C/CCO)CS

conformer	shape	relative energy (kJ/mol)
1	O1-C2-C3-C4 0°; C3-C4-C5-C6 100°; C4-C5-C6-O7 -66°; C5-C6-O7-H16 56°; O1-C2-C8-S9 108°	0.00
2	O1-C2-C3-C4 -178°; C3-C4-C5-C6 108°; C4-C5-C6-O7 -64°; C5-C6-O7-H16 61°; O1-C2-C8-S9 -100°	1.06
3	O1-C2-C3-C4 178°; C3-C4-C5-C6 115°; C4-C5-C6-O7 174°; C5-C6-O7-H16 68°; O1-C2-C8-S9 -97°	7.05
4	O1-C2-C3-C4 -179°; C3-C4-C5-C6 -118°; C4-C5-C6-O7 -175°; C5-C6-O7-H16 -177°; O1-C2-C8-S9 -2°	7.26
5	O1-C2-C3-C4 178°; C3-C4-C5-C6 -127°; C4-C5-C6-O7 58°; C5-C6-O7-H16 62°; O1-C2-C8-S9 -2°	7.49

## OCCc1ccc(Cc2ccccc2)s1

conformer	shape	relative energy (kJ/mol)
1	H16-O1-C2-C3 54°; O1-C2-C3-C4 -61°; C2-C3-C4-C5 97°; C6-C7-C8-C9 -3°; C7-C8-C9-C10 -87°	0.00
2	H16-O1-C2-C3 -61°; O1-C2-C3-C4 66°; C2-C3-C4-C5 95°; C6-C7-C8-C9 0°; C7-C8-C9-C10 -89°	2.10
3	H16-O1-C2-C3 62°; O1-C2-C3-C4 -65°; C2-C3-C4-C5 -98°; C6-C7-C8-C9 -132°; C7-C8-C9-C10 -104°	2.61
4	H16-O1-C2-C3 67°; O1-C2-C3-C4 -67°; C2-C3-C4-C5 -101°; C6-C7-C8-C9 106°; C7-C8-C9-C10 -83°	2.72
5	H16-O1-C2-C3 -61°; O1-C2-C3-C4 64°; C2-C3-C4-C5 90°; C6-C7-C8-C9 -63°; C7-C8-C9-C10 -71°	5.38

## C[C@]12CCCC[C@H]1CCC[C@H]2CN

conformer	shape	relative energy (kJ/mol)
1	C10-C11-C12-N13 -69°; C11-C12-N13-H35 -69°; C1 on C2 axial; C11 on C2 equatorial; C8 on C7 axial; C1 on C2 equatorial; C3 on C2 axial; C6 on C7 equatorial; C12 on C11 equatorial	0.00
2	C10-C11-C12-N13 45°; C11-C12-N13-H35 56°; C1 on C2 axial; C11 on C2 equatorial; C8 on C7 axial; C1 on C2 equatorial; C3 on C2 axial; C6 on C7 equatorial; C12 on C11 equatorial	7.30
3	C10-C11-C12-N13 -171°; C11-C12-N13-H35 173°; C1 on C2 axial; C11 on C2 equatorial; C8 on C7 axial; C1 on C2 equatorial; C3 on C2 axial; C6 on C7 equatorial; C12 on C11 equatorial	7.93
4	C10-C11-C12-N13 -124°; C11-C12-N13-H35 -64°; C1 on C2 axial; C11 on C2 equatorial; C8 on C7 axial; C1 on C2 equatorial; C3 on C2 axial; C6 on C7 equatorial; C12 on C11 equatorial	8.82
5	C10-C11-C12-N13 -63°; C11-C12-N13-H35 74°	26.51